# Conformers, computed (isolated molecules, atoms numbered as in the SMILES, hydrogens last, machine-learned potential, ±0.1 kcal/mol)

## CC#C[C@H]1O[C@H]1CC(=O)O

conformer,shape,ΔE (kcal/mol)
1,O5-C6-C7-C8 165°; C6-C7-C8-O9 5°; C7-C8-O10-H18 -179°,0.00
2,O5-C6-C7-C8 -86°; C6-C7-C8-O9 -19°; C7-C8-O10-H18 178°,0.45
3,O5-C6-C7-C8 155°; C6-C7-C8-O9 -144°; C7-C8-O10-H18 179°,0.89
4,O5-C6-C7-C8 -73°; C6-C7-C8-O9 139°; C7-C8-O10-H18 -180°,1.07
5,O5-C6-C7-C8 -74°; C6-C7-C8-O9 139°; C7-C8-O10-H18 -179°,1.07

## CC#C[C@H]1O[C@@H]1CC(=O)O

conformer,shape,ΔE (kcal/mol)
1,O5-C6-C7-C8 -167°; C6-C7-C8-O9 -1°; C7-C8-O10-H18 180°,0.00
2,O5-C6-C7-C8 84°; C6-C7-C8-O9 20°; C7-C8-O10-H18 -178°,0.05
3,O5-C6-C7-C8 75°; C6-C7-C8-O9 -138°; C7-C8-O10-H18 180°,0.50
4,O5-C6-C7-C8 -161°; C6-C7-C8-O9 -99°; C7-C8-O10-H18 -178°,0.56
5,O5-C6-C7-C8 -43°; C6-C7-C8-O9 -141°; C7-C8-O10-H18 -9°; hydrogen bond O10-H···O5 1.82 Å,0.98

## O=[N+]([O-])[C@H]1COCO1

conformer,shape,ΔE (kcal/mol)
1,O1-N2-C4-C5 -93°,0.00
2,O1-N2-C4-C5 78°,0.14

## C[S@](=O)CC(=O)/C=C(/O)B(O)O

conformer,shape,ΔE (kcal/mol)
1,C1-S2-C4-C5 48°; S2-C4-C5-O6 -105°; C4-C5-C7-C8 178°; C7-C8-O9-H19 179°; C7-C8-B10-O11 -178°; hydrogen bond O9-H···O11 2.01 Å; hydrogen bond O12-H···O6 1.64 Å,0.00
2,C1-S2-C4-C5 -72°; S2-C4-C5-O6 98°; C4-C5-C7-C8 179°; C7-C8-O9-H19 -180°; C7-C8-B10-O11 180°; hydrogen bond O9-H···O11 2.01 Å; hydrogen bond O12-H···O6 1.64 Å,0.65